A relaxed molecule, calculated positions (Å). Atoms in the order of the SMILES, hydrogens last

C=CO[C@@H](/C=C/[S@](C)=O)c1ccc(Cl)cc1

atom  x (Å)   y (Å)   z (Å)
C1    1.908   2.683   0.429
C2    2.171   1.482   0.938
O3    1.553   0.301   0.669
C4    0.541   0.319   -0.321
C5    0.259   -1.096  -0.726
C6    0.837   -2.164  -0.189
S7    0.303   -3.772  -0.716
C8    1.895   -4.289  -1.373
O9    -0.598  -3.582  -1.875
C10   -0.736  0.972   0.168
C11   -1.133  0.835   1.495
C12   -2.326  1.392   1.935
C13   -3.127  2.081   1.033
Cl14  -4.617  2.773   1.575
C15   -2.752  2.224   -0.295
C16   -1.550  1.669   -0.719
H17   2.518   3.512   0.750
H18   1.110   2.879   -0.268
H19   2.960   1.326   1.660
H20   0.906   0.870   -1.196
H21   -0.492  -1.242  -1.496
H22   1.572   -2.123  0.602
H23   1.765   -5.299  -1.754
H24   2.635   -4.282  -0.575
H25   2.172   -3.607  -2.174
H26   -0.501  0.296   2.187
H27   -2.638  1.293   2.964
H28   -3.387  2.767   -0.980
H29   -1.247  1.782   -1.753